**Vibrations, computed (gas phase, harmonic)**

CSc1cc2c(c(NC(=O)Nc3ccnnc3)c1)NC2, C13H13N5OS

Vibrational wavenumbers, cm⁻¹: 17, 34, 41, 67, 78, 81, 138, 139, 181, 214, 225, 233, 256, 271, 290, 312, 342, 378, 389, 414, 447, 516, 529, 538, 559, 585, 639, 652, 673, 696, 713, 747, 750, 760, 767, 808, 839, 852, 876, 877, 909, 924, 932, 936, 976, 990, 993, 999, 1026, 1030, 1067, 1076, 1102, 1112, 1138, 1199, 1204, 1245, 1258, 1271, 1309, 1318, 1330, 1347, 1356, 1363, 1392, 1422, 1477, 1484, 1487, 1491, 1501, 1504, 1580, 1624, 1657, 1660, 1670, 1768, 3043, 3082, 3133, 3145, 3148, 3163, 3191, 3197, 3197, 3262, 3465, 3498, 3614
Zero-point energy: 159.0 kcal/mol
Entropy at 298.15 K (vibrations below 60 cm^-1 counted as 60): 568.1 J/(mol K)
Rotational constants (GHz): 0.667, 0.148, 0.130

CSc1cc2c(ncc3cncc(S(=O)(=O)NC4CCC4)c32)nn1, C15H15N5O2S2

Vibrational wavenumbers, cm⁻¹: 21, 24, 39, 44, 58, 87, 94, 118, 130, 158, 170, 183, 192, 209, 234, 280, 295, 307, 316, 321, 358, 376, 406, 435, 442, 460, 482, 494, 527, 536, 554, 570, 601, 616, 652, 660, 672, 681, 741, 746, 764, 784, 795, 810, 836, 896, 921, 926, 927, 930, 955, 956, 965, 979, 984, 994, 996, 1002, 1063, 1069, 1110, 1131, 1135, 1167, 1176, 1183, 1201, 1210, 1241, 1253, 1255, 1257, 1268, 1278, 1286, 1288, 1319, 1345, 1359, 1381, 1385, 1397, 1427, 1450, 1462, 1465, 1466, 1481, 1482, 1494, 1504, 1520, 1580, 1612, 1618, 1643, 3059, 3064, 3064, 3080, 3081, 3130, 3139, 3145, 3149, 3162, 3163, 3171, 3221, 3245, 3552
Zero-point energy: 184.5 kcal/mol
Entropy at 298.15 K (vibrations below 60 cm^-1 counted as 60): 629.0 J/(mol K)
Rotational constants (GHz): 0.247, 0.189, 0.137

CSc1cc2ccc(NC(=O)c3cccnc3)nc2cn1, C15H12N4OS

Vibrational wavenumbers, cm⁻¹: 22, 29, 44, 48, 68, 86, 133, 159, 172, 177, 188, 212, 246, 288, 321, 371, 394, 414, 418, 423, 453, 475, 499, 538, 586, 596, 625, 641, 666, 717, 717, 726, 744, 745, 787, 799, 829, 840, 843, 887, 898, 942, 951, 952, 976, 983, 990, 993, 1009, 1015, 1042, 1059, 1103, 1130, 1139, 1156, 1200, 1217, 1269, 1279, 1289, 1297, 1329, 1346, 1360, 1368, 1400, 1428, 1451, 1465, 1465, 1483, 1512, 1514, 1547, 1611, 1618, 1630, 1640, 1663, 1745, 3062, 3158, 3159, 3168, 3175, 3180, 3182, 3190, 3204, 3217, 3255, 3613
Zero-point energy: 155.8 kcal/mol
Entropy at 298.15 K (vibrations below 60 cm^-1 counted as 60): 571.2 J/(mol K)
Rotational constants (GHz): 1.179, 0.093, 0.087